# Tautomeric equilibria, calculated (gas phase, 298.15 K, ±2 kJ/mol)

{"tautomer_a": "NC(=O)CC(N)CCc1ccccc1", "tautomer_b": "NC(O)=CC(N)CCc1ccccc1", "delta_h_a_to_b_kj_per_mol": 87, "delta_g_a_to_b_kj_per_mol": 87}
{"tautomer_a": "NC(=O)CC(N)CCc1ccccc1", "tautomer_b": "N=C(O)CC(N)CCc1ccccc1", "delta_h_a_to_b_kj_per_mol": 47, "delta_g_a_to_b_kj_per_mol": 48}
{"tautomer_a": "CC1CC1C(=O)O", "tautomer_b": "CC1CC1=C(O)O", "delta_h_a_to_b_kj_per_mol": 165, "delta_g_a_to_b_kj_per_mol": 160}
{"tautomer_a": "N#CC1CC(Br)C(=O)O1", "tautomer_b": "N#CC1CC(Br)=C(O)O1", "delta_h_a_to_b_kj_per_mol": 93, "delta_g_a_to_b_kj_per_mol": 92}